**Enthalpies of isomers of C9H6ClFN6O3S2, computed (isolated molecules, 298.15 K, ±0.3 kcal/mol)**

isomer	ΔH relative to the lowest isomer listed (kcal/mol)
O=Cc1nnc(S(=O)(=O)[C@]2(/C=C(\F)Cl)CNc3nsnc32)[nH]1	0.0
O=Cc1nnc(S(=O)(=O)[C@]2(/C=C(/F)Cl)CNc3nsnc32)[nH]1	0.9